Computed bond strengths (gas phase, 298.15 K, ±0.5 kcal/mol):

**CC(=O)OC(C)CN**

| bond | radicals formed | bond dissociation enthalpy (kcal/mol) |
| --- | --- | --- |
| C-C | methyl radical, [CH3] + CC(CN)O[C]=O | 93.6 |
| C-O | acetyl radical, C[C]=O + CC([O])CN | 100.2 |
| C-O | CC([O])=O + C[CH]CN | 91.4 |
| C-C | CC(=O)O[CH]CN + methyl radical, [CH3] | 91.7 |
| C-C | C[CH]OC(C)=O + [CH2]N | 82.5 |
| C-N | [CH2]C(C)OC(C)=O + amino radical, [NH2] | 87.3 |
| C-H | [CH2]C(=O)OC(C)CN + hydrogen atom, [H] | 98.5 |
| C-H | C[C](CN)OC(C)=O + hydrogen atom, [H] | 99.9 |
| C-H | [CH2]C(CN)OC(C)=O + hydrogen atom, [H] | 103.6 |
| C-H | CC(=O)OC(C)[CH]N + hydrogen atom, [H] | 90.4 |
| N-H | CC(=O)OC(C)C[NH] + hydrogen atom, [H] | 101.0 |

**O=[N+]([O-])c1cccc(C2CCC2)c1**

| bond | radicals formed | bond dissociation enthalpy (kcal/mol) |
| --- | --- | --- |
| C-C | O=[N+]([O-])c1c[c]ccc1 + [CH]1CCC1 | 105.2 |
| C-H | O=[N+]([O-])c1[c]ccc(C2CCC2)c1 + hydrogen atom, [H] | 115.8 |
| C-H | O=[N+]([O-])c1c[c]cc(C2CCC2)c1 + hydrogen atom, [H] | 113.3 |
| C-H | O=[N+]([O-])c1cc[c]c(C2CCC2)c1 + hydrogen atom, [H] | 112.8 |
| C-H | O=[N+]([O-])c1cccc([C]2CCC2)c1 + hydrogen atom, [H] | 86.3 |
| C-H | O=[N+]([O-])c1cccc(C2[CH]CC2)c1 + hydrogen atom, [H] | 100.4 |
| C-H | O=[N+]([O-])c1cccc(C2C[CH]C2)c1 + hydrogen atom, [H] | 100.3 |
| C-H | O=[N+]([O-])c1[c]c(C2CCC2)ccc1 + hydrogen atom, [H] | 114.8 |
| C-N | O=[N+][O-] + [c]1cccc(C2CCC2)c1 | 74.0 |